Computed vibrations (gas phase, harmonic)

**CO[C@@H]1CCO[C@@H]([C@H](C/C=N/O)c2nnc[nH]2)CC1, C12H20N4O3**

Vibrational wavenumbers, cm⁻¹: 31, 44, 51, 62, 70, 99, 109, 126, 136, 161, 180, 193, 216, 224, 255, 298, 321, 331, 341, 343, 397, 411, 443, 491, 492, 520, 573, 595, 605, 670, 675, 692, 768, 816, 839, 845, 880, 900, 914, 932, 963, 973, 997, 1009, 1016, 1034, 1042, 1047, 1061, 1072, 1103, 1113, 1136, 1139, 1149, 1154, 1173, 1187, 1212, 1218, 1229, 1246, 1267, 1270, 1275, 1280, 1301, 1320, 1339, 1346, 1354, 1368, 1383, 1405, 1408, 1410, 1419, 1423, 1436, 1449, 1474, 1480, 1481, 1489, 1502, 1510, 1516, 1518, 1533, 1580, 1701, 2977, 2997, 3010, 3017, 3034, 3036, 3044, 3049, 3053, 3056, 3083, 3090, 3098, 3102, 3113, 3141, 3154, 3276, 3639, 3848
Zero-point energy: 870 kJ/mol
Entropy at 298.15 K (vibrations below 60 cm^-1 counted as 60): 588.9 J/(mol K)
Rotational constants (GHz): 0.598, 0.192, 0.165

**CO[C@@H]1CCO[C@@H]([C@H](C/C=N\O)c2nnc[nH]2)CC1, C12H20N4O3**

Vibrational wavenumbers, cm⁻¹: 29, 53, 55, 61, 74, 78, 108, 123, 137, 170, 202, 236, 242, 244, 260, 302, 310, 343, 353, 396, 413, 454, 458, 480, 502, 574, 590, 608, 632, 672, 695, 710, 748, 797, 841, 843, 868, 888, 910, 917, 929, 957, 970, 1011, 1012, 1027, 1032, 1039, 1057, 1078, 1102, 1104, 1112, 1131, 1149, 1153, 1170, 1187, 1197, 1215, 1236, 1247, 1251, 1263, 1285, 1314, 1324, 1338, 1345, 1354, 1358, 1375, 1386, 1390, 1392, 1405, 1416, 1420, 1423, 1449, 1465, 1477, 1482, 1494, 1499, 1504, 1514, 1516, 1531, 1579, 1711, 2985, 2999, 3012, 3023, 3027, 3041, 3044, 3048, 3055, 3086, 3086, 3094, 3101, 3111, 3138, 3145, 3171, 3274, 3635, 3842
Zero-point energy: 871 kJ/mol
Entropy at 298.15 K (vibrations below 60 cm^-1 counted as 60): 582.2 J/(mol K)
Rotational constants (GHz): 0.461, 0.274, 0.198